Calculated bonds broken and formed (gas phase, 298.15 K, bond dissociation enthalpies in kcal/mol, machine-learned potential, ±0.5 kcal/mol):

CN(C)C(=O)CO + Cl (hydrogen chloride) -> OCCl + CN(C)C=O (N,N-dimethylformamide)
Broken: C-C in CN(C)C(=O)CO 84.6, Cl-H in Cl (hydrogen chloride) 103.0
Formed: C-Cl in OCCl 83.2, C-H in CN(C)C=O (N,N-dimethylformamide) 94.3
ΔH = 187.6 - 177.5 = 10.1 kcal/mol

CC(=O)CC(O)C(=O)O + C (methane) -> CO (methanol) + CC(=O)CCC(=O)O
Broken: O-C in CC(=O)CC(O)C(=O)O 91.2, C-H in C (methane) 104.7
Formed: O-C in CO (methanol) 91.8, C-H in CC(=O)CCC(=O)O 95.7
ΔH = 195.9 - 187.5 = 8.4 kcal/mol

CC(=O)NCCc1ccccc1 + F (hydrogen fluoride) -> O=C(CF)NCCc1ccccc1 + [H][H] (hydrogen)
Broken: C-H in CC(=O)NCCc1ccccc1 98.4, F-H in F (hydrogen fluoride) 136.3
Formed: C-F in O=C(CF)NCCc1ccccc1 108.4, H-H in [H][H] (hydrogen) 104.1
ΔH = 234.7 - 212.5 = 22.2 kcal/mol